Bonds broken and formed (calculated, isolated molecules, 298.15 K, bond dissociation enthalpies in kJ/mol, ±2 kJ/mol):

C=CCOC(=O)C(C)O + Cl -> CC(O)Cl + C=CCOC=O: ΔH 41 kJ/mol
  broken: C-C in C=CCOC(=O)C(C)O 377, Cl-H in Cl 431
  formed: C-Cl in CC(O)Cl 353, C-H in C=CCOC=O 414